Enthalpies of homolysis of NC(O)CS (computed, isolated molecules, 298.15 K, ±0.4 kcal/mol):

| bond | radicals formed | enthalpy of homolysis (kcal/mol) |
| --- | --- | --- |
| O-H | NC([O])CS + [H] (hydrogen atom) | 107.9 |
| N-H | [NH]C(O)CS + [H] (hydrogen atom) | 102.2 |
| C-H | NC(O)[CH]S + [H] (hydrogen atom) | 95.6 |
| C-O | N[CH]CS + [OH] (hydroxyl radical) | 93.7 |
| C-H | N[C](O)CS + [H] (hydrogen atom) | 92.3 |
| C-N | [NH2] (amino radical) + O[CH]CS | 87.9 |
| S-H | NC(O)C[S] + [H] (hydrogen atom) | 87.0 |
| C-C | N[CH]O + [CH2]S | 82.3 |
| C-S | [CH2]C(N)O + [SH] (sulfanyl radical) | 77.2 |